## Computed conformers (isolated molecules, atoms numbered as in the SMILES, hydrogens last, ±0.4 kJ/mol)

### CN[C@@H]1[C@@H]2[C@@H](CCO[C@]2(C(=O)O)N(C)c2nnon2)C[C@@H]1S

conformer: shape, energy above the lowest (kJ/mol)
1: C1-N2-C3-C4 -141°; O8-C9-C10-O11 103°; C9-C10-O12-H34 178°; O8-C9-N13-C14 14°; C9-N13-C15-N16 -171°; C3 on C4 axial; C20 on C5 equatorial; C10 on C9 axial; N13 on C9 equatorial, 0.0
2: C1-N2-C3-C4 -153°; O8-C9-C10-O11 -68°; C9-C10-O12-H34 178°; O8-C9-N13-C14 28°; C9-N13-C15-N16 170°; C3 on C4 axial; C20 on C5 equatorial; C10 on C9 axial; N13 on C9 equatorial, 9.3
3: C1-N2-C3-C4 60°; O8-C9-C10-O11 100°; C9-C10-O12-H34 177°; O8-C9-N13-C14 -27°; C9-N13-C15-N16 -8°; C3 on C4 axial; C20 on C5 equatorial; C10 on C9 axial; N13 on C9 equatorial, 10.6
4: C1-N2-C3-C4 -148°; O8-C9-C10-O11 145°; C9-C10-O12-H34 7°; O8-C9-N13-C14 146°; C9-N13-C15-N16 -52°; C3 on C4 axial; C20 on C5 equatorial; C10 on C9 axial; N13 on C9 equatorial; hydrogen bond O12-H···O8 2.08 Å, 17.8
5: C1-N2-C3-C4 -149°; O8-C9-C10-O11 133°; C9-C10-O12-H34 -177°; O8-C9-N13-C14 167°; C9-N13-C15-N16 -64°; C3 on C4 axial; C20 on C5 equatorial; C10 on C9 axial; N13 on C9 equatorial, 18.1

### CN[C@@H]1[C@@H](S)CCC[C@@H]1S(C)(=O)=O

1: C1-N2-C3-C4 -157°; C3-C4-S5-H20 66°; C8-C9-S10-C11 159°; N2 on C3 equatorial; S5 on C4 equatorial; S10 on C9 axial, 0.0
2: C1-N2-C3-C4 -84°; C3-C4-S5-H20 -58°; C8-C9-S10-C11 68°; N2 on C3 axial; S5 on C4 axial; S10 on C9 equatorial; hydrogen bond N2-H···O12 2.18 Å, 1.1
3: C1-N2-C3-C4 -159°; C3-C4-S5-H20 -98°; C8-C9-S10-C11 160°; N2 on C3 equatorial; S5 on C4 equatorial; S10 on C9 axial, 4.7
4: C1-N2-C3-C4 -55°; C3-C4-S5-H20 72°; C8-C9-S10-C11 -35°; N2 on C3 axial; S5 on C4 axial; S10 on C9 equatorial, 13.7